Enthalpies of isomers (computed, isolated molecules, 298.15 K):

**C18H26F3NOS (±0.3 kcal/mol)**

isomer                                                                    relative enthalpy (kcal/mol)
C[C@@H]1CC[C@@H]2[C@@H]([C@H](C)CC[C@@H]2OC(F)(F)F)[C@H](Sc2ccc[nH]2)C1   0.0
C[C@@H]1CC[C@@H]2[C@H]([C@H](C)CC[C@@H]2OC(F)(F)F)[C@H](Sc2ccc[nH]2)C1    1.3
C[C@@H]1CC[C@@H]2[C@@H]([C@H](C)CC[C@@H]2OC(F)(F)F)[C@@H](Sc2ccc[nH]2)C1  3.3
C[C@@H]1CC[C@@H]2[C@H]([C@H](C)CC[C@@H]2OC(F)(F)F)[C@@H](Sc2ccc[nH]2)C1   3.9

**C7H14N2O (±0.2 kcal/mol)**

isomer            relative enthalpy (kcal/mol)
NCC/C=C/C(=O)CCN  0.0
NCC/C=C\C(=O)CCN  1.9

**C5H11NO2 (±0.18 kcal/mol)**

isomer                  relative enthalpy (kcal/mol)
NC[C@@H](O)C[C@@H]1CO1  0.0
NC[C@@H](O)C[C@H]1CO1   0.4

**C12H11ClO3 (±0.3 kcal/mol)**

isomer                          relative enthalpy (kcal/mol)
C=C(CO/C=C\c1ccc(Cl)cc1)C(=O)O  0.0
C=C(CO/C=C/c1ccc(Cl)cc1)C(=O)O  0.3

**C14H19NO2 (±0.3 kcal/mol)**

isomer                           relative enthalpy (kcal/mol)
COc1ccc(/C=N/C(=O)CC(C)(C)C)cc1  0.0
COc1ccc(/C=N\C(=O)CC(C)(C)C)cc1  2.8

**C6H14NOP (±0.19 kcal/mol)**

isomer                   relative enthalpy (kcal/mol)
COC[C@@H]1N[C@H]1P(C)C   0.0
COC[C@@H]1N[C@@H]1P(C)C  1.1

**C13H17N5O3S2 (±1 kcal/mol)**

isomer                                               relative enthalpy (kcal/mol)
COc1nc([C@@H](Nc2ccc(SC)nc2NC(C)=O)SC)no1            0.0
O=S(=O)(c1cncnn1)[C@@]1([C@@H](O)c2ncc[nH]2)CCCSCC1  22.5
O=S(=O)(N/C(=C\c1cnns1)c1ncon1)C1CCCCCC1             37.1
CS(=O)(=O)c1c(/N=N/[C@@H]2CCCN2)n[nH]c1CSc1ccoc1     48.1

**C9H16O2S (±0.5 kcal/mol)**

isomer                            relative enthalpy (kcal/mol)
COC(=O)[C@@H]1CS[C@@H](C(C)C)C1   0.0
C=C[C@@H]1CCC[C@H](S(C)(=O)=O)C1  21.9
CC[C@@H]1C=CCC[C@H]1S(C)(=O)=O    22.3
C=C[C@@H](CCO)S/C=C\COC           58.7